## Calculated geometry and vibrations (isolated molecules, Å, at the energy minimum)

### CC(=O)NC/C=C/C(=O)CNC(C)=O, C9H14N2O3

Frequencies (harmonic, cm-1): 20, 26, 35, 40, 47, 52, 58, 86, 140, 169, 186, 202, 230, 294, 300, 331, 402, 419, 474, 487, 538, 573, 623, 629, 644, 657, 737, 769, 871, 937, 949, 989, 997, 1001, 1013, 1017, 1058, 1062, 1065, 1108, 1157, 1194, 1242, 1261, 1269, 1300, 1314, 1325, 1387, 1405, 1410, 1415, 1455, 1480, 1481, 1485, 1495, 1497, 1549, 1554, 1695, 1737, 1755, 1760, 3025, 3050, 3053, 3059, 3059, 3095, 3144, 3144, 3150, 3150, 3164, 3179, 3625, 3668
Zero-point energy: 143.6 kcal/mol
Entropy at 298.15 K (vibrations below 60 cm^-1 counted as 60): 557.4 J/(mol K)
Rotational constants (GHz): 1.372, 0.231, 0.207

28
CC(=O)NC/C=C/C(=O)CNC(C)=O
H -0.90 0.26 0.28
N -2.50 0.70 2.25
H -4.20 3.28 1.86
N 2.27 -1.11 -1.88
C 1.09 -0.53 -1.32
C 2.51 -1.06 -3.21
H 1.07 0.56 -1.45
O -1.59 2.75 2.41
H -4.34 1.80 0.89
C 1.00 -0.85 0.15
C -1.45 0.06 3.00
H -1.87 -0.76 3.59
C -0.32 -0.47 2.17
H 0.19 -0.90 -1.82
H -3.28 3.13 0.37
H 0.45 -1.02 2.70
C -2.49 2.04 2.01
H 2.87 -1.61 -1.24
C 3.77 -1.74 -3.68
H 4.37 -2.14 -2.86
H -1.05 0.79 3.70
C -0.17 -0.30 0.86
H -3.25 0.14 1.87
C -3.66 2.57 1.23
O 1.86 -1.51 0.70
H 4.36 -1.03 -4.25
H 3.49 -2.56 -4.35
O 1.75 -0.49 -3.98

### FC(F)c1nncc(CSc2ccc3cnccc3c2)n1, C14H10F2N4S

Frequencies (harmonic, cm-1): 16, 17, 36, 44, 88, 99, 124, 132, 180, 190, 207, 270, 297, 324, 352, 357, 382, 388, 419, 459, 474, 532, 535, 567, 578, 607, 656, 659, 667, 707, 770, 785, 797, 801, 808, 829, 839, 866, 896, 901, 945, 947, 962, 979, 994, 1000, 1018, 1058, 1085, 1095, 1114, 1142, 1160, 1174, 1188, 1215, 1230, 1261, 1283, 1299, 1312, 1343, 1360, 1385, 1388, 1421, 1437, 1446, 1456, 1470, 1496, 1525, 1584, 1602, 1617, 1621, 1667, 3067, 3129, 3139, 3147, 3178, 3182, 3194, 3199, 3201, 3207
Zero-point energy: 139.5 kcal/mol
Entropy at 298.15 K (vibrations below 60 cm^-1 counted as 60): 558.8 J/(mol K)
Rotational constants (GHz): 0.375, 0.225, 0.158

31
FC(F)c1nncc(CSc2ccc3cnccc3c2)n1
C 1.17 -1.00 1.28
H -1.08 -3.88 0.63
C -0.84 -2.82 0.59
C -0.98 -2.30 -0.81
H 3.32 3.33 1.71
C 2.53 -0.66 1.53
S 0.85 -2.73 1.21
C 2.29 3.05 1.51
H -1.34 2.20 0.77
N -0.33 -2.35 -3.11
N 1.44 4.04 1.33
H -2.78 0.53 -3.64
H -0.53 4.53 0.93
C -2.83 0.23 -2.60
H -0.81 -0.25 0.91
F -2.53 1.30 -1.81
F -4.10 -0.14 -2.31
H -1.53 -2.29 1.25
N -1.19 -1.35 -3.33
C 2.90 0.65 1.62
H 0.49 -3.61 -1.73
C -1.89 -0.90 -2.30
C -0.30 2.41 0.99
C 0.23 -0.02 1.11
C -0.22 -2.81 -1.87
C 0.61 1.34 1.18
H 3.26 -1.45 1.66
H 3.94 0.91 1.82
C 1.95 1.68 1.44
C 0.15 3.70 1.07
N -1.84 -1.33 -1.03

### C#CC[C@@H](S)c1ccccc1, C10H10S

Frequencies (harmonic, cm-1): 39, 72, 84, 136, 203, 252, 278, 281, 341, 372, 410, 493, 527, 608, 626, 646, 660, 701, 710, 770, 818, 859, 926, 946, 958, 972, 989, 1007, 1019, 1049, 1063, 1102, 1174, 1198, 1203, 1217, 1268, 1306, 1335, 1353, 1385, 1468, 1489, 1533, 1633, 1653, 2175, 2690, 3043, 3078, 3098, 3175, 3179, 3190, 3199, 3210, 3462
Zero-point energy: 103.8 kcal/mol
Entropy at 298.15 K (vibrations below 60 cm^-1 counted as 60): 429.1 J/(mol K)
Rotational constants (GHz): 2.096, 0.526, 0.497

21
C#CC[C@@H](S)c1ccccc1
H -1.68 1.17 -0.18
H 1.62 -0.82 1.66
S 1.06 1.89 -1.21
C -1.92 0.69 1.90
H -2.91 1.12 1.96
C 0.79 0.16 -0.72
H 1.63 1.61 -2.39
C 0.63 -0.40 1.73
H -0.18 -1.64 -1.39
H 1.76 -0.31 -0.57
H 1.95 -0.90 -4.97
H -0.93 -0.16 -1.97
C 0.03 -0.64 -1.79
C -1.33 0.12 3.03
C -1.23 0.71 0.69
C 0.77 -0.75 -3.04
H 0.41 -0.87 3.81
C -0.06 -0.43 2.94
C 0.05 0.16 0.59
C 1.40 -0.83 -4.06
H -1.87 0.10 3.97

### O[SiH2]OCOc1ccccc1, C7H10O3Si

Frequencies (harmonic, cm-1): 24, 42, 81, 106, 174, 233, 252, 286, 345, 396, 420, 512, 540, 609, 632, 687, 705, 759, 768, 788, 796, 841, 861, 912, 932, 950, 982, 988, 1001, 1016, 1045, 1074, 1103, 1130, 1171, 1183, 1197, 1259, 1311, 1341, 1360, 1448, 1493, 1531, 1539, 1639, 1651, 2249, 2326, 3057, 3116, 3186, 3194, 3204, 3213, 3223, 3886
Zero-point energy: 101.2 kcal/mol
Entropy at 298.15 K (vibrations below 60 cm^-1 counted as 60): 434.3 J/(mol K)
Rotational constants (GHz): 1.932, 0.582, 0.560

21
O[SiH2]OCOc1ccccc1
H -3.01 1.34 -0.12
H -0.60 1.57 -0.59
Si 2.52 1.24 1.18
C 1.66 0.66 -1.27
C -0.79 -1.81 -0.29
O 1.10 -0.54 -0.79
H -2.57 -2.90 0.18
C -0.24 -0.55 -0.52
C -2.96 -0.79 0.05
H 1.07 -0.27 1.97
H -0.15 -2.68 -0.34
H -4.01 -0.88 0.27
C -2.15 -1.93 -0.00
O 1.82 1.62 -0.26
H 3.67 0.35 0.88
H 2.63 0.37 -1.68
H 2.93 2.50 1.78
C -2.39 0.46 -0.18
O 1.50 0.55 2.23
H 1.03 1.09 -2.04
C -1.04 0.59 -0.46